**Reaction enthalpies from bond strengths, computed (isolated molecules, 298.15 K, bond dissociation enthalpies in kJ/mol, from a machine-learned potential, ±2 kJ/mol)**

CCCNC(=O)CSC + hydrogen bromide (Br) -> bromomethane (CBr) + CCCNC(=O)CS
Broken: C-S in CCCNC(=O)CSC 312.1, Br-H in hydrogen bromide (Br) 364.7
Formed: C-Br in bromomethane (CBr) 293.5, S-H in CCCNC(=O)CS 363.5
ΔH = 676.8 - 657.0 = 19.8 kJ/mol

CCNC(=O)CC(C)=O + methane (C) -> CNC(=O)CC(C)=O + ethane (CC)
Broken: N-C in CCNC(=O)CC(C)=O 410.0, C-H in methane (C) 438.0
Formed: N-C in CNC(=O)CC(C)=O 406.1, C-H in ethane (CC) 422.8
ΔH = 848.0 - 828.9 = 19.1 kJ/mol

CCNC(=O)CC1CC1 + hydrogen fluoride (F) -> fluoromethylcyclopropane (FCC1CC1) + CCNC=O
Broken: C-C in CCNC(=O)CC1CC1 356.3, F-H in hydrogen fluoride (F) 570.3
Formed: C-F in fluoromethylcyclopropane (FCC1CC1) 461.6, C-H in CCNC=O 393.9
ΔH = 926.6 - 855.5 = 71.1 kJ/mol